Computed torsional energies (gas phase, the rest relaxed at each angle, atoms numbered as in the SMILES, hydrogens last, from a machine-learned potential, ±0.4 kJ/mol):

**O=C(O)C[SiH3]**

O1-C2-C4-Si5 angle (degrees),relative energy (kJ/mol)
0,4.2
30,3.8
60,1.8
90,0.0
120,1.5
150,6.0
180,9.4
210,6.0
240,1.5
270,0.0
300,1.8
330,3.8

**O=C(O)[C@@H]1CCC1=O**

O1-C2-C4-C5 angle (degrees),relative energy (kJ/mol)
0,1.0
30,0.9
60,5.5
90,9.1
120,12.6
150,12.2
180,9.4
210,5.2
240,6.0
270,10.1
300,12.1
330,6.7

**C=Cc1cccc(Cl)c1**

C1-C2-C3-C4 angle (degrees),relative energy (kJ/mol)
0,0.3
30,1.4
60,8.6
90,14.8
120,8.4
150,1.1
180,0.0
210,1.1
240,8.4
270,14.8
300,8.6
330,1.4

**N=C/C=C/c1ccc(F)cc1**

N1-C2-C3-C4 angle (degrees),relative energy (kJ/mol)
0,13.4
30,12.2
60,17.9
90,27.2
120,21.2
150,6.1
180,0.0
210,6.1
240,21.2
270,27.2
300,17.9
330,12.2